## Geometry, calculated (gas phase, Å, at the energy minimum)

### O=C(Oc1nnn[nH]1)c1nnns1, C3HN7O2S

Rotational constants (GHz): 2.540, 0.367, 0.320

14
O=C(Oc1nnn[nH]1)c1nnns1 C3HN7O2S
O -1.295 0.413 0.898
C -0.553 0.441 -0.035
O 0.569 -0.319 -0.171
C 0.913 -1.194 0.803
N 1.972 -1.946 0.709
N 1.979 -2.672 1.862
N 0.977 -2.374 2.613
N 0.277 -1.428 1.956
C -0.697 1.301 -1.233
N -1.695 2.140 -1.357
N -1.616 2.806 -2.527
N -0.613 2.505 -3.272
S 0.344 1.338 -2.567
H -0.563 -1.010 2.320

### CC(=O)Nc1cocc1OC(C)=O, C8H9NO4

Rotational constants (GHz): 1.341, 0.491, 0.361

22
CC(=O)Nc1cocc1OC(C)=O C8H9NO4
C -0.600 3.531 0.979
C -0.918 2.584 -0.149
O -1.526 2.924 -1.145
N -0.451 1.311 0.010
C -0.607 0.307 -0.941
C -1.221 0.312 -2.152
O -1.110 -0.921 -2.722
C -0.420 -1.727 -1.875
C -0.091 -1.014 -0.768
O 0.592 -1.316 0.387
C 1.110 -2.565 0.545
C 1.811 -2.672 1.863
O 1.000 -3.430 -0.276
H 0.240 4.157 0.680
H -0.343 3.019 1.903
H -1.458 4.175 1.144
H 0.045 1.066 0.849
H -1.744 1.066 -2.702
H -0.248 -2.736 -2.185
H 1.112 -2.460 2.670
H 2.213 -3.672 1.971
H 2.613 -1.939 1.914

### CC(C)(C)/C(CB(O)O)=N/O, C6H14BNO3

Rotational constants (GHz): 1.445, 0.834, 0.640

25
CC(C)(C)/C(CB(O)O)=N/O C6H14BNO3
C -2.256 0.351 -0.225
C -0.997 -0.520 -0.302
C -1.385 -1.970 -0.027
C -0.387 -0.422 -1.705
C 0.021 -0.011 0.703
C 0.626 1.350 0.523
B 2.091 1.292 -0.085
O 2.354 2.009 -1.213
O 3.084 0.563 0.484
N 0.329 -0.809 1.654
O 1.319 -0.235 2.509
H -2.702 0.296 0.768
H -2.048 1.395 -0.453
H -2.989 -0.008 -0.949
H -1.837 -2.080 0.957
H -2.106 -2.292 -0.780
H -0.518 -2.626 -0.072
H -1.109 -0.777 -2.441
H -0.116 0.601 -1.964
H 0.507 -1.042 -1.781
H -0.010 1.965 -0.108
H 0.696 1.826 1.504
H 3.271 1.915 -1.479
H 2.770 0.132 1.289
H 1.391 -0.904 3.193

### CC(C)(C)/C(CB(O)O)=N\O, C6H14BNO3

Rotational constants (GHz): 1.690, 0.683, 0.547

25
CC(C)(C)/C(CB(O)O)=N\O C6H14BNO3
C 1.598 -1.183 1.121
C 0.948 -0.652 -0.164
C 1.999 -0.004 -1.075
C 0.368 -1.853 -0.915
C -0.137 0.371 0.185
C -1.568 0.121 -0.217
B -2.693 1.192 0.112
O -3.947 0.878 -0.328
O -2.493 2.354 0.777
N 0.057 1.472 0.813
O 1.387 1.718 1.191
H 2.082 -0.394 1.686
H 0.852 -1.660 1.758
H 2.343 -1.935 0.858
H 1.532 0.385 -1.981
H 2.727 -0.760 -1.372
H 2.521 0.807 -0.579
H -0.079 -1.567 -1.866
H -0.379 -2.385 -0.328
H 1.180 -2.548 -1.127
H -1.891 -0.831 0.215
H -1.601 -0.063 -1.295
H -4.576 1.566 -0.100
H -1.548 2.405 1.001
H 1.315 2.569 1.629

### O=C(O)c1ccncc1Cl, C6H4ClNO2

Rotational constants (GHz): 1.498, 1.193, 0.679

14
O=C(O)c1ccncc1Cl C6H4ClNO2
O 1.094 2.220 1.282
C 0.516 1.173 1.380
O 0.176 0.630 2.567
C 0.113 0.294 0.245
C 0.016 -1.084 0.438
C -0.301 -1.903 -0.634
N -0.542 -1.440 -1.863
C -0.468 -0.126 -2.048
C -0.141 0.778 -1.037
Cl -0.117 2.449 -1.441
H 0.501 1.239 3.241
H 0.195 -1.502 1.416
H -0.369 -2.974 -0.504
H -0.673 0.248 -3.042

### C=C[C@H]1C[C@H]1/C=C\COC, C9H14O

Rotational constants (GHz): 1.887, 0.812, 0.653

24
C=C[C@H]1C[C@H]1/C=C\COC C9H14O
C -2.040 -2.319 0.702
C -1.175 -1.910 -0.226
C 0.269 -1.755 0.011
C 1.250 -1.926 -1.115
C 1.027 -0.552 -0.552
C 0.309 0.458 -1.353
C 0.285 1.777 -1.130
C 0.949 2.491 0.008
O 0.013 2.921 0.984
C -0.528 1.840 1.714
H -1.714 -2.562 1.705
H -3.092 -2.422 0.481
H -1.539 -1.676 -1.220
H 0.602 -2.076 0.989
H 0.836 -2.121 -2.094
H 2.186 -2.422 -0.907
H 1.799 -0.180 0.104
H -0.257 0.078 -2.197
H -0.306 2.399 -1.791
H 1.712 1.865 0.482
H 1.432 3.399 -0.348
H -1.077 1.147 1.072
H 0.263 1.284 2.229
H -1.204 2.263 2.451